**Dissociation curves, calculated (isolated molecules, molecules kept rigid in the shapes that they have in contact, zero with the same shapes far apart, ±0.4 kJ/mol)**

CO/C=N/N and CCO, N···H:

distance (Å)	interaction energy (kJ/mol)
1.51	-8.1
1.71	-27.8
1.91	-32.1
2.11	-29.9
2.31	-25.5
2.61	-18.7
2.91	-13.2
3.41	-7.3
3.91	-4.1
4.91	-1.4
5.91	-0.6
7.91	-0.1

C/C(CN)=N/O and CN(C)C, H···N:

distance (Å)	interaction energy (kJ/mol)
1.38	-13.0
1.58	-43.1
1.78	-49.5
1.98	-46.1
2.18	-39.3
2.48	-28.7
2.78	-20.2
3.28	-11.1
3.78	-6.3
4.78	-2.3
5.78	-0.9
7.78	-0.2

NCC=C=O and CN, H···N:

distance (Å)	interaction energy (kJ/mol)
1.81	-9.5
2.01	-19.5
2.21	-21.7
2.41	-20.5
2.61	-18.0
2.91	-13.8
3.21	-10.3
3.71	-6.3
4.21	-3.9
5.21	-1.6
6.21	-0.7
8.21	-0.2

O/N=C(/O)CF and C1CCOC1, H···O:

distance (Å)	interaction energy (kJ/mol)
1.33	-8.5
1.53	-39.8
1.73	-46.3
1.93	-43.0
2.13	-36.5
2.43	-26.8
2.73	-19.1
3.23	-10.9
3.73	-6.6
4.73	-2.8
5.73	-1.3
7.73	-0.5

C=C(O)CF and Clc1ccccc1, C···Cl:

distance (Å)	interaction energy (kJ/mol)
3.58	-11.3
3.78	-16.6
3.98	-17.9
4.18	-17.1
4.38	-15.5
4.68	-12.6
4.98	-9.9
5.48	-6.5
5.98	-4.2
6.98	-1.8
7.98	-0.9
9.98	-0.3

C=C(C)C(=O)O and OC=O, O···H:

distance (Å)	interaction energy (kJ/mol)
1.40	-6.5
1.60	-27.6
1.80	-32.1
2.00	-29.9
2.20	-25.6
2.50	-18.9
2.80	-13.6
3.30	-7.8
3.80	-4.6
4.80	-1.7
5.80	-0.7
7.80	-0.2